Distorted molecules: computed positions (Å) and forces (kcal/mol/Å, ±0.2); atoms in the order of the SMILES, hydrogens last

**COC(=O)c1ccc(OS(C)(=O)=O)o1**

Energy above the relaxed shape: 10.1 kcal/mol

atom  x (Å)   y (Å)   z (Å)   Fx (kcal/mol/Å)  Fy (kcal/mol/Å)  Fz (kcal/mol/Å)
C1    3.951   -1.746  -0.470  -28.5            -25.7            -5.3
O2    2.461   -1.866  -0.302  74.9             -24.7            -13.3
C3    1.926   -0.739  0.052   -63.2            -3.0             -5.1
O4    2.428   0.317   0.235   31.4             31.9             8.3
C5    0.475   -0.953  0.110   -51.5            4.3              15.7
C6    -0.375  -2.025  -0.111  2.9              35.4             6.2
C7    -1.732  -1.536  0.133   40.0             -5.0             3.9
C8    -1.567  -0.247  0.540   4.3              -26.6            -9.7
O9    -2.479  0.649   0.947   -3.2             4.3              1.3
S10   -2.806  1.860   -0.081  -59.7            41.8             32.4
C11   -1.529  3.013   0.292   -27.6            5.9              26.5
O12   -4.092  2.360   0.411   59.3             -21.8            -24.3
O13   -2.620  1.431   -1.413  -1.3             -11.2            -10.8
O14   -0.293  0.156   0.544   21.7             -20.6            -11.1
H15   4.388   -1.450  0.460   2.5              12.0             8.3
H16   4.296   -2.756  -0.687  -6.4             2.8              -2.7
H17   4.178   -1.084  -1.297  -1.7             3.8              3.8
H18   -0.016  -2.999  -0.413  -7.4             2.9              0.2
H19   -2.624  -2.113  0.091   -10.7            -0.4             -1.8
H20   -1.719  3.866   -0.334  -0.1             7.1              -5.4
H21   -0.593  2.571   0.110   25.6             -12.8            -9.3
H22   -1.613  3.278   1.352   -1.3             -0.2             -7.9

**C=CC[C@H](C=C)S/C=C\CC(=O)O**

Energy above the relaxed shape: 14.0 kcal/mol

atom  x (Å)   y (Å)   z (Å)   Fx (kcal/mol/Å)  Fy (kcal/mol/Å)  Fz (kcal/mol/Å)
C1    1.366   4.552   0.570   0.2              -0.4             0.3
C2    0.841   3.576   -0.169  0.0              0.5              0.0
C3    1.281   2.147   -0.111  0.8              -0.4             0.5
C4    0.124   1.208   0.246   -0.8             0.0              -0.2
C5    -0.426  1.474   1.606   -0.1             0.3              0.2
C6    -1.717  1.680   1.860   0.1              -0.1             -0.5
S7    0.790   -0.492  0.141   -0.2             0.0              0.0
C8    -0.675  -1.418  0.382   0.2              0.1              0.0
C9    -0.843  -2.665  -0.069  -0.4             0.1              -0.1
C10   0.176   -3.407  -0.867  2.6              -0.1             -0.2
C11   -0.433  -4.425  -1.792  -0.6             -7.7             -8.3
O12   -1.598  -4.707  -1.873  -3.5             0.8              1.7
O13   0.513   -5.020  -2.549  -48.5            -72.1            -64.2
H14   1.015   5.570   0.488   0.0              0.3              0.0
H15   2.163   4.353   1.275   -0.2             0.1              -0.2
H16   0.040   3.808   -0.863  0.0              -0.1             -0.1
H17   2.080   2.034   0.626   -0.3             0.0              -0.3
H18   1.684   1.841   -1.080  0.0              0.0              -0.1
H19   -0.667  1.299   -0.502  0.3              -0.1             0.2
H20   0.298   1.481   2.414   0.0              -0.1             -0.1
H21   -2.451  1.677   1.064   0.2              0.0              0.2
H22   -2.071  1.868   2.863   0.0              0.0              0.1
H23   -1.440  -0.933  0.975   0.0              -0.2             -0.1
H24   -1.766  -3.182  0.156   0.0              0.0              0.0
H25   0.787   -2.723  -1.461  -0.2             0.0              0.4
H26   0.880   -3.945  -0.224  -0.2             0.3              0.0
H27   -0.040  -5.784  -3.220  50.9             79.0             70.6

**CC(=O)C[C@H](C)OC(=O)CC#N**

Energy above the relaxed shape: 54.9 kcal/mol

atom  x (Å)   y (Å)   z (Å)   Fx (kcal/mol/Å)  Fy (kcal/mol/Å)  Fz (kcal/mol/Å)
C1    2.411   2.130   0.372   43.1             17.8             44.5
C2    0.993   1.725   0.361   179.5            -125.5           145.4
O3    0.229   2.257   -0.235  -194.2           118.6            -138.9
C4    0.732   0.533   1.298   1.2              -8.0             -16.9
C5    -0.563  -0.072  1.027   -80.9            -22.9            -55.6
C6    -0.952  -1.268  1.847   -56.0            38.4             50.4
O7    -0.585  -0.588  -0.383  75.0             -5.1             -5.2
C8    -1.684  -0.641  -1.132  226.9            -45.8            -69.0
O9    -2.665  -0.376  -0.708  -258.0           58.2             72.4
C10   -1.352  -1.064  -2.599  100.6            38.6             57.7
C11   -0.039  -1.857  -2.661  -226.6           142.0            30.4
N12   0.789   -2.529  -2.883  175.3            -132.2           -38.6
H13   2.524   3.127   -0.029  2.7              0.1              -12.2
H14   3.039   1.389   -0.102  2.3              -1.2             -9.4
H15   2.830   2.201   1.430   -16.4            -6.3             -25.2
H16   1.432   -0.282  1.153   18.5             7.3              4.1
H17   0.731   0.880   2.323   6.5              1.0              6.5
H18   -1.347  0.684   0.937   -1.7             -0.2             18.7
H19   -1.053  -0.872  2.911   7.5              -18.7            -22.9
H20   -1.983  -1.674  1.622   28.5             13.2             -3.4
H21   -0.244  -2.040  1.800   23.6             -22.3            -1.0
H22   -2.195  -1.494  -2.946  -52.5            -46.2            -34.7
H23   -1.151  -0.146  -3.158  -4.8             -0.7             2.9

**CN(C)/C=C\[C@H](O)C(F)(F)F**

Energy above the relaxed shape: 8.6 kcal/mol

atom  x (Å)   y (Å)   z (Å)   Fx (kcal/mol/Å)  Fy (kcal/mol/Å)  Fz (kcal/mol/Å)
C1    1.774   0.547   0.897   0.3              40.4             -2.7
N2    0.454   1.006   0.402   8.2              -34.6            9.3
C3    0.340   2.414   0.509   -25.6            37.0             16.9
C4    0.271   0.579   -0.949  14.7             15.2             -9.4
C5    -0.562  -0.366  -1.348  -24.9            -1.7             43.1
C6    -1.521  -1.095  -0.401  28.1             -42.3            -16.4
O7    -1.707  -0.551  0.842   9.4              25.6             12.7
C8    -0.943  -2.562  -0.189  -36.1            46.9             -41.0
F9    -1.786  -3.303  0.461   -24.3            -19.2            28.5
F10   0.200   -2.579  0.394   47.5             4.9              36.6
F11   -0.763  -3.144  -1.364  1.4              -12.0            -34.4
H12   1.882   0.842   1.952   -0.1             -1.0             -10.1
H13   1.810   -0.494  0.819   1.6              -37.1            -0.9
H14   2.620   0.968   0.294   -13.9            -2.3             9.8
H15   1.095   2.914   -0.066  10.7             11.1             -16.6
H16   0.501   2.759   1.541   -3.0             -8.7             -3.7
H17   -0.672  2.776   0.209   18.6             -9.1             1.8
H18   0.886   1.112   -1.683  -0.8             -2.5             0.7
H19   -0.644  -0.609  -2.366  1.3              -6.7             -26.1
H20   -2.474  -1.280  -0.910  0.7              5.8              2.6
H21   -0.932  0.065   0.986   -13.9            -9.9             -1.0

**CC(=O)O/C(C)=C\F**

Energy above the relaxed shape: 27.7 kcal/mol

atom  x (Å)   y (Å)   z (Å)   Fx (kcal/mol/Å)  Fy (kcal/mol/Å)  Fz (kcal/mol/Å)
C1    -0.861  -2.240  0.928   10.1             -99.2            -65.4
C2    0.065   -1.225  0.515   -138.6           44.3             -47.5
O3    1.180   -1.183  0.684   161.8            7.4              24.3
O4    -0.660  -0.231  -0.173  15.3             31.5             -2.8
C5    0.062   0.961   -0.596  -32.3            -47.2            140.7
C6    0.415   1.981   0.475   75.6             -88.3            -27.9
C7    0.418   1.038   -1.792  25.6             33.1             -158.7
F8    0.039   0.170   -2.778  8.9              2.8              21.0
H9    -0.318  -3.079  1.381   -2.4             7.7              -2.1
H10   -1.447  -2.679  0.041   24.5             18.0             24.0
H11   -1.584  -1.942  1.548   -59.0            35.7             57.7
H12   1.071   1.446   1.229   -15.4            17.6             -18.0
H13   -0.427  2.264   0.918   -77.5            34.9             43.5
H14   0.959   2.766   0.021   9.9              21.5             -5.8
H15   0.893   1.929   -2.264  -6.5             -19.8            17.0

**CP(C)/C(CC(F)F)=N\O**

Energy above the relaxed shape: 6.3 kcal/mol

atom  x (Å)   y (Å)   z (Å)   Fx (kcal/mol/Å)  Fy (kcal/mol/Å)  Fz (kcal/mol/Å)
C1    2.150   -0.561  0.255   -0.3             0.4              0.5
P2    0.947   -0.638  -1.133  -0.1             -0.1             0.2
C3    0.931   1.137   -1.606  0.5              0.4              0.3
C4    -0.623  -0.776  -0.183  -1.5             -1.1             -1.2
C5    -1.677  0.301   -0.106  7.5              -8.3             -2.4
C6    -1.607  1.034   1.211   62.1             -77.1            -1.4
F7    -0.401  1.657   1.350   15.9             0.2              0.8
F8    -2.479  1.927   1.245   -91.0            93.1             3.6
N9    -0.954  -1.850  0.438   -0.3             1.0              -0.7
O10   0.060   -2.815  0.378   0.8              -0.7             0.1
H11   3.130   -0.332  -0.161  0.3              0.0              -0.3
H12   2.195   -1.529  0.746   0.0              -0.1             0.0
H13   1.881   0.207   0.980   0.0              -0.2             -0.2
H14   0.186   1.317   -2.379  -0.1             0.0              -0.2
H15   0.766   1.813   -0.769  0.0              -0.4             -0.1
H16   1.907   1.350   -2.043  -0.2             0.0              0.0
H17   -2.664  -0.153  -0.171  -0.2             -0.1             0.2
H18   -1.575  1.031   -0.906  0.0              0.5              0.1
H19   -1.744  0.381   2.071   6.6              -7.7             0.6
H20   -0.356  -3.579  0.782   0.0              0.0              0.1